Calculated isomers (isolated molecules, 298.15 K):

C8H15NO (±0.5 kcal/mol):

isomer	ΔH relative to the lowest isomer listed (kcal/mol)
C=C(C)/C(CCOC)=N/C	14.1
CO[C@H]1C=CCC[C@H]1CN	0.0

C14H23N3O3S2 (±0.9 kcal/mol):

isomer	ΔH relative to the lowest isomer listed (kcal/mol)
Cc1nnc(S[C@]2(C(C)(C)C)[C@H](CO)COC[C@H]2/C=N/O)s1	11.1
COCO[C@H]1SNC[C@@H]1C(=O)C/N=N/[C@H]1CS[C@H]2CCC[C@@H]12	0.0

C6H7NO4 (±0.5 kcal/mol):

isomer	ΔH relative to the lowest isomer listed (kcal/mol)
O=C[C@H]1C(=O)NC(=O)[C@@H]1CO	13.3
COC(=O)[C@H]1CC(=O)NC1=O	0.0